Enthalpies of isomers (computed, isolated molecules, 298.15 K, from a machine-learned potential, ±0.2 kcal/mol)

C11H12O3:

| isomer | relative enthalpy (kcal/mol) |
| --- | --- |
| Cc1ccc([C@@H]2O[C@H]2CC(=O)O)cc1 | 0.3 |
| Cc1ccc([C@@H]2O[C@@H]2CC(=O)O)cc1 | 0.0 |

C7H12O3S:

| isomer | relative enthalpy (kcal/mol) |
| --- | --- |
| CC(=O)C/C=C\[C@@H](O)[S@](C)=O | 0.2 |
| CC(=O)C/C=C\[C@@H](O)[S@@](C)=O | 0.2 |
| CC(=O)C/C=C/[C@@H](O)[S@@](C)=O | 0.2 |
| CC(=O)C/C=C/[C@@H](O)[S@](C)=O | 0.0 |

C9H17B2F3N2O5:

| isomer | relative enthalpy (kcal/mol) |
| --- | --- |
| C[C@@H](B(O)O)[C@@H]1NC[C@]2(B(O)O)[C@@H]1NC[C@H]2OC(F)(F)F | 20.1 |
| C[C@@H](B(O)O)[C@@H]1NC[C@@]2(B(O)O)[C@H](OC(F)(F)F)CN[C@@H]12 | 0.0 |

C7H11NO3:

| isomer | relative enthalpy (kcal/mol) |
| --- | --- |
| COC[C@@](O)(C#N)C[C@H]1CO1 | 0.2 |
| COC[C@@](O)(C#N)C[C@@H]1CO1 | 0.0 |

C13H17NO:

| isomer | relative enthalpy (kcal/mol) |
| --- | --- |
| CO/C(Cc1ccccc1)=N\CC1CC1 | 4.5 |
| CO/C(Cc1ccccc1)=N/CC1CC1 | 0.0 |

C3H6N4:

| isomer | relative enthalpy (kcal/mol) |
| --- | --- |
| [N-]=[N+]=N/C=C\CN | 52.6 |
| CNc1cnn[nH]1 | 27.1 |
| NCc1cnn[nH]1 | 20.9 |
| NCn1cncn1 | 5.3 |
| Cn1ncnc1N | 0.0 |